## Calculated reaction thermochemistry (isolated molecules, 298.15 K, machine-learned potential, ±0.8 kcal/mol)

reaction: heat of reaction (kcal/mol)
CS(=O)(=O)c1cc(S(=O)(=O)CCl)c(O)o1 + Cl → CS(=O)(=O)c1cc(S(C)(=O)=O)c(O)o1 + ClCl: 22.5
CS(=O)(=O)c1cc(S(=O)(=O)CCl)oc1O + Cl → CS(=O)(=O)c1cc(S(C)(=O)=O)c(O)o1 + ClCl: 22.5
CS(=O)(=O)c1coc(O)c1[N+](=O)[O-] + O → CS(=O)(=O)c1coc(O)c1 + O[N+](=O)[O-]: 30.2
CS(=O)(=O)c1cc(O)oc1[N+](=O)[O-] + O → CS(=O)(=O)c1coc(O)c1 + O[N+](=O)[O-]: 20.7
CC(C)c1cc(C(F)(F)F)oc1S(C)(=O)=O → CS(=O)(=O)c1oc(C(F)(F)F)cc1C1CC1 + [H][H]: 36.8
CS(=O)(=O)c1oc(C(F)(F)F)c([N+](=O)[O-])c1C1CC1 + O → CS(=O)(=O)c1oc(C(F)(F)F)cc1C1CC1 + O[N+](=O)[O-]: 16.4
CS(=O)(=O)c1oc(C(N)Cl)cc1F + Cl → CS(=O)(=O)c1oc(CN)cc1F + ClCl: 31.9
CS(=O)(=O)c1oc(CN)c([N+](=O)[O-])c1F + O → CS(=O)(=O)c1oc(CN)cc1F + O[N+](=O)[O-]: 22.0
CS(=O)(=O)c1oc(N)cc1C(=O)O + N → CS(=O)(=O)c1oc(N)cc1C(N)=O + O: -3.7
NC(=O)c1cc(N)oc1S(=O)(=O)CCl + Cl → CS(=O)(=O)c1oc(N)cc1C(N)=O + ClCl: 22.4
CSc1cc(C(C)(C)CCl)c(C(F)(F)F)o1 + Cl → CSc1cc(C(C)(C)C)c(C(F)(F)F)o1 + ClCl: 28.3
CSc1oc(C(F)(F)F)c(C(C)(C)C)c1[N+](=O)[O-] + O → CSc1cc(C(C)(C)C)c(C(F)(F)F)o1 + O[N+](=O)[O-]: 22.2
CS(=O)c1cc(C(F)(F)F)c(F)o1 + O → CSc1cc(C(F)(F)F)c(F)o1 + OO: 45.7
CSc1cc(C)c(F)o1 + FC(F)F → CSc1cc(C(F)(F)F)c(F)o1 + C: -2.6
CSc1oc(C)c(C(N)=O)c1Cl + Cl → CSc1cc(C(N)=O)c(C)o1 + ClCl: 26.6
CSc1cc(C(=O)O)c(C)o1 + N → CSc1cc(C(N)=O)c(C)o1 + O: -0.1